Geometry, calculated (gas phase, Å, at the energy minimum):

33
C11H12N4O4S2
C 1.3892 0.2046 -3.1845
C -0.5716 -0.5981 1.1663
N 0.5182 1.4915 1.7281
H -4.7070 -1.2296 1.7266
H -4.1498 0.3130 2.4162
C 0.5595 0.2026 1.4620
O -2.9157 2.1145 1.5200
N 1.5203 -0.5691 -2.1009
N -0.6578 2.1191 1.7346
C -3.8460 -0.6765 2.0849
H -2.6812 3.0331 1.7072
O 3.1248 0.5456 1.7745
N 2.4425 -1.0204 -0.0362
C 2.8321 1.8760 -2.2925
C 2.3174 -0.1309 -1.1299
S -0.4685 -2.3176 0.7854
C -1.7586 1.4366 1.5002
S 2.2059 -0.4993 1.5074
H -2.3495 -2.0392 -0.7181
H 3.6437 1.3726 -0.3536
C 3.0067 1.0811 -1.1728
C -1.7901 0.0533 1.2251
H 1.8603 2.0228 -4.2174
C 2.0110 1.4342 -3.3254
H -3.3673 -1.2225 2.8971
H -0.7677 -1.7477 -1.5257
H 3.3437 2.8251 -2.3632
H -1.2750 -3.3993 -1.1225
O -2.9491 -0.5901 0.9677
C -1.3176 -2.3571 -0.8126
H 0.7478 -0.1843 -3.9645
O 2.1436 -1.6747 2.3071
H 1.9057 -1.8696 -0.1906
SMILES: COc1c(O)nnc(S(=O)(=O)Nc2ccccn2)c1SC

32
C8H11N7O5S
H -2.6504 -4.8405 -0.6233
H -1.0218 -4.4372 -1.2537
O -1.4088 -3.0415 1.1610
N 0.0321 -1.9970 -1.7243
C 0.4188 2.2025 2.2644
N -0.6806 3.8303 1.0615
S -2.0577 -2.6951 -0.0676
H 2.3602 2.5507 -1.7813
O -0.1681 2.1564 -2.3989
C -2.0440 -4.0934 -1.1313
C 0.3066 2.0721 -0.0521
N 0.7021 -0.9086 -2.0222
O 0.8025 1.7813 3.4729
C 0.5666 1.4890 -1.4361
O -3.3576 -2.1091 -0.0569
H -0.6923 2.8316 -1.9387
H 2.1707 1.1104 -2.7949
H 2.6283 0.9318 -1.0875
N -0.9507 -0.2892 -0.6782
H 1.5450 -1.5991 1.6294
O 1.4532 0.3380 1.0682
C 1.1398 -0.6822 2.0419
H -2.4885 -3.8179 -2.0829
C -0.9619 -1.5908 -0.9104
H 0.0613 -0.7795 2.1474
N -0.3910 3.2092 -0.0563
C 2.0411 1.5113 -1.7941
H 1.5998 -0.4514 2.9966
N -0.2718 3.3336 2.2111
N 0.1030 0.0785 -1.3864
C 0.7496 1.4768 1.1166
H 0.4644 2.4290 4.1060
SMILES: COc1c(O)nnnc1[C@](C)(O)n1nnc(S(C)(=O)=O)n1

22
C8H5F6NO2
N -1.9269 -0.3160 -1.4798
H 1.5896 -2.0055 2.3217
F 0.9206 3.3108 0.8670
C -1.4082 -2.5444 -0.6753
C -1.0902 -1.0644 -0.7691
C -0.5499 1.5895 -0.9832
H -0.3848 2.6468 -1.1092
F -0.4547 -3.2824 -1.2486
C 1.8324 2.5086 0.3215
C 0.8501 -1.3048 1.9506
F 2.9527 2.6208 1.0014
H -0.1383 -1.5816 2.3143
C 0.3141 0.7889 -0.2550
H -2.3485 1.5778 -2.1467
O 1.4644 1.2064 0.3736
O 0.8924 -1.4119 0.5226
C -1.6536 0.9823 -1.5712
F -2.5569 -2.8400 -1.2615
F 2.0431 2.9252 -0.9231
C 0.0471 -0.5772 -0.1280
H 1.1040 -0.2964 2.2717
F -1.4984 -2.9325 0.6064
SMILES: COc1c(OC(F)(F)F)ccnc1C(F)(F)F

24
C8H5F3N4O4
H -3.7965 1.0590 -0.4129
N -0.5005 1.1399 1.7325
C -0.6936 0.1774 -0.5784
C -0.8559 -2.0465 -2.8848
O -1.9698 0.3817 -0.8834
N 2.8796 0.7545 2.7897
O 3.8906 0.2879 2.3017
O 2.7810 1.2706 3.9044
N 0.5529 1.2219 2.5313
C 1.4914 -0.6774 -1.2889
H 0.4820 1.6391 3.4463
C 1.3736 0.2340 0.7396
C -2.8256 1.0251 0.0672
H -2.8763 0.4509 0.9878
C 0.1149 -0.4455 -1.5085
C 1.6834 0.7117 2.0148
N 2.1462 -0.3601 -0.1947
O -0.4231 -0.7724 -2.7486
H 2.0498 -1.1513 -2.0861
F 0.1453 -2.9254 -2.8047
F -1.7456 -2.3858 -1.9566
C -0.0176 0.5336 0.6230
H -2.4727 2.0299 0.2823
F -1.4135 -2.1531 -4.0729
SMILES: COc1c(OC(F)(F)F)cnc2c([N+](=O)[O-])[nH]nc12

29
C8H12F3N2O3P
H 0.3568 0.9684 -2.4545
C 3.0727 1.9412 -2.0695
F -2.2714 -0.9687 3.3156
O 1.5320 0.0292 -0.3159
C -2.4989 -0.0323 -0.4307
H 2.1201 -2.3991 0.5752
O -2.0234 -2.5281 1.7431
C 0.2679 2.0343 -2.2458
F -1.4233 -2.8572 3.8652
H -3.0920 -0.8881 -0.1100
H 2.9436 0.8844 -2.2979
F -3.4966 -2.7400 3.3006
C -0.8209 -2.0501 1.2770
H 3.9734 2.0748 -1.4715
C 1.4805 1.3913 0.1775
N 0.2480 -2.8184 1.2807
H 0.5333 1.5601 0.6887
H 2.2963 1.5231 0.8903
H -2.0701 -0.2302 -1.4139
C -2.2889 -2.2724 3.0482
H -0.6858 2.2274 -1.7554
C -0.6046 -0.7913 0.6800
H -3.1246 0.8537 -0.4704
P 1.6296 2.6318 -1.1717
H 0.2847 2.5866 -3.1844
N 1.1933 -2.0410 0.7113
H 3.2034 2.4960 -2.9979
C 0.7296 -0.8332 0.3222
O -1.4645 0.2478 0.5141
SMILES: COc1c(OC(F)(F)F)n[nH]c1OCP(C)C

43
C13H19N5O5S
H 3.4786 -1.9369 -2.6596
O 4.6737 -2.0042 0.2615
H 2.1207 2.6860 -0.2320
O -4.4943 3.4413 0.2615
C -3.2940 2.7402 0.5443
C 0.8951 1.1016 -0.1496
C -1.6030 -0.0422 0.2980
S 1.2711 -3.3656 -0.8648
C 0.8078 -0.1514 0.4468
C -0.4380 -0.7260 0.6664
C 2.8439 -2.6811 -0.6133
N 3.2573 1.0165 0.0905
H -0.2297 4.6467 -0.1278
H -3.5249 2.0653 1.3661
H -4.1884 -1.9670 0.0026
H -0.0365 -4.4763 0.6955
C 3.6664 -2.0786 -1.6103
C -2.7909 1.9421 -0.6519
C 0.4690 -2.6756 1.7453
H -2.5106 3.4267 0.8827
H -2.6002 2.6219 -1.4815
H 0.5075 2.9796 -1.9250
C -1.5243 1.2122 -0.3043
O 0.4646 4.0031 -0.2819
C -0.2681 1.7830 -0.5278
H -3.5658 1.2359 -0.9436
H -4.3253 4.0315 -0.4750
H 0.1429 -3.0985 2.6963
O -0.6368 -1.9451 1.2445
H -2.4975 -2.4317 -0.2996
H 1.3275 -2.0394 1.9389
H -3.2896 -1.2229 -1.3418
H 3.5178 1.3973 0.9932
N 4.7711 -1.6793 -1.0584
H 1.7277 -0.6422 0.7137
N 3.4711 -2.6257 0.5303
C -3.2151 -1.6120 -0.3235
H 1.6417 -4.4129 1.2568
N 2.1340 1.6969 -0.4392
O -2.8358 -0.5803 0.5790
C 0.8299 -3.8287 0.8253
H 4.0308 1.1422 -0.5457
N -0.1816 3.0536 -1.1828
SMILES: COc1c(OCCSc2cnon2)cc(NN)c(NO)c1CCO